Computed positions (bohr), displacements from the relaxed shape (bohr), forces (hartree/bohr, ±0.00018) and work on the way back, half of force times distance (hartree), distorted molecules. Atoms in the order of the SMILES, hydrogens last

**CO/C(CC#N)=N/Cc1ccncc1**

atom,x (bohr),y (bohr),z (bohr),dx (bohr),dy (bohr),dz (bohr),Fx (hartree/bohr),Fy (hartree/bohr),Fz (hartree/bohr),work (hartree)
C1,-1.666,0.440,6.668,0.000,0.000,0.000,0.0008,0.0000,0.0001,0.0000
O2,-3.196,0.162,4.457,0.000,0.000,0.000,0.0008,0.0016,-0.0012,0.0000
C3,-2.083,0.820,2.278,0.000,0.000,0.000,-0.0026,-0.0023,-0.0005,0.0000
C4,-3.919,0.509,0.099,0.000,0.000,0.000,-0.0002,-0.0001,0.0004,0.0000
C5,-4.941,2.944,-0.717,0.000,0.000,0.000,0.0006,-0.0009,0.0005,0.0000
N6,-5.710,4.880,-1.370,0.000,0.000,0.000,-0.0005,0.0010,-0.0004,0.0000
N7,0.187,1.558,2.186,0.000,0.000,0.000,0.0046,-0.0084,-0.0052,0.0000
C8,1.217,2.244,-0.269,0.000,0.000,0.000,-0.0256,0.0811,0.0180,0.0000
C9,2.002,0.466,-2.011,-0.104,0.466,-0.218,0.0437,-0.2083,0.1008,0.0618
C10,2.466,0.228,-4.391,0.000,0.000,0.000,-0.0060,0.0587,-0.0763,0.0000
C11,3.314,-1.847,-5.755,0.000,0.000,0.000,0.0099,-0.0355,0.0070,0.0000
N12,3.820,-4.095,-4.723,0.000,0.000,0.000,-0.0006,0.0180,-0.0294,0.0000
C13,3.475,-4.294,-2.233,0.000,0.000,0.000,-0.0114,0.0208,0.0291,0.0000
C14,2.629,-2.331,-0.703,0.000,0.000,0.000,-0.0075,0.0487,-0.0377,0.0000
H15,-2.864,-0.123,8.230,0.000,0.000,0.000,-0.0001,0.0000,0.0001,0.0000
H16,-0.006,-0.765,6.543,0.000,0.000,0.000,-0.0003,0.0001,0.0000,0.0000
H17,-1.058,2.392,6.868,0.000,0.000,0.000,-0.0001,-0.0001,0.0001,0.0000
H18,-2.966,-0.376,-1.496,0.000,0.000,0.000,0.0001,-0.0005,-0.0003,0.0000
H19,-5.466,-0.704,0.698,0.000,0.000,0.000,0.0002,0.0001,-0.0001,0.0000
H20,-0.121,3.337,-1.404,0.000,0.000,0.000,-0.0054,0.0158,0.0090,0.0000
H21,2.831,3.478,0.069,0.000,0.000,0.000,-0.0018,0.0052,0.0038,0.0000
H22,2.077,1.993,-5.351,0.000,0.000,0.000,0.0030,0.0004,-0.0194,0.0000
H23,3.594,-1.704,-7.775,0.000,0.000,0.000,-0.0007,0.0016,0.0010,0.0000
H24,3.894,-6.122,-1.416,0.000,0.000,0.000,-0.0003,0.0000,0.0011,0.0000
H25,2.385,-2.621,1.303,0.000,0.000,0.000,-0.0007,0.0029,-0.0005,0.0000

Sum of the work: 0.0618 hartree. Energy above the relaxed shape: 0.0708 hartree

**O=C(N[SiH3])Nc1ccc(F)cc1**

atom,x (bohr),y (bohr),z (bohr),dx (bohr),dy (bohr),dz (bohr),Fx (hartree/bohr),Fy (hartree/bohr),Fz (hartree/bohr),work (hartree)
O1,-1.078,1.537,-3.353,-0.005,-0.022,-0.041,0.0069,0.0145,0.0074,0.0003
C2,-1.097,-0.633,-2.615,0.015,0.014,0.021,-0.0148,-0.0235,-0.0158,0.0004
N3,-2.039,-2.445,-4.230,-0.052,0.031,0.028,0.0018,-0.0270,0.0055,0.0004
Si4,-3.028,-1.428,-7.227,0.018,0.038,-0.011,-0.0230,-0.0133,0.0038,0.0005
N5,-0.381,-1.552,-0.319,-0.045,-0.063,-0.005,0.0105,0.0029,0.0173,0.0004
C6,0.629,-0.109,1.666,-0.029,-0.056,-0.024,0.0031,0.0210,0.0107,0.0008
C7,1.645,-1.344,3.734,-0.014,0.041,0.000,-0.0004,-0.0478,-0.0135,0.0010
C8,2.621,-0.099,5.789,-0.020,0.025,-0.024,0.0211,-0.0430,0.0410,0.0012
C9,2.584,2.442,5.773,-0.031,-0.045,-0.038,0.0142,0.0356,0.0252,0.0015
F10,3.555,3.759,7.747,-0.009,0.032,-0.069,-0.0010,-0.0066,0.0002,0.0001
C11,1.659,3.825,3.814,0.019,-0.026,0.002,-0.0129,0.0049,-0.0131,0.0002
C12,0.649,2.555,1.786,0.001,-0.029,0.053,-0.0140,-0.0022,-0.0382,0.0010
H13,-2.103,-4.302,-3.597,0.008,-0.028,0.070,-0.0007,0.0244,-0.0120,0.0008
H14,-0.979,-0.323,-8.680,0.014,-0.007,0.004,0.0040,0.0031,-0.0027,0.0000
H15,-5.269,0.338,-6.966,-0.078,0.056,0.023,0.0131,-0.0087,-0.0031,0.0008
H16,-3.905,-3.897,-8.480,-0.025,-0.067,-0.040,0.0059,0.0165,0.0075,0.0008
H17,-0.317,-3.449,0.018,0.014,-0.083,0.055,-0.0034,0.0128,-0.0089,0.0008
H18,1.766,-3.460,3.644,0.094,-0.029,-0.061,-0.0023,0.0216,0.0046,0.0006
H19,3.478,-1.188,7.473,0.061,-0.048,0.072,-0.0164,0.0212,-0.0321,0.0022
H20,1.566,5.858,3.845,-0.086,-0.032,-0.036,0.0043,0.0010,0.0031,0.0003
H21,-0.085,3.619,0.153,0.026,-0.001,-0.003,0.0040,-0.0073,0.0131,0.0000

Sum of the work: 0.0138 hartree. Energy above the relaxed shape: 0.0140 hartree

**C=C[C@@H](C=O)O/C=C\COC**

atom,x (bohr),y (bohr),z (bohr),dx (bohr),dy (bohr),dz (bohr),Fx (hartree/bohr),Fy (hartree/bohr),Fz (hartree/bohr),work (hartree)
C1,-3.151,-2.317,1.803,-0.089,0.035,-0.157,0.1127,-0.1228,0.0707,0.0127
C2,-4.436,-0.447,1.125,0.129,0.118,0.102,-0.1337,-0.0010,-0.0127,0.0093
C3,-3.511,1.686,-0.147,0.106,-0.095,0.117,-0.0268,0.0729,-0.0711,0.0090
C4,-4.070,4.146,1.165,0.177,0.095,-0.211,0.0801,-0.0322,0.0496,-0.0003
O5,-6.001,5.038,1.561,0.346,0.127,0.031,-0.1220,0.0456,-0.0073,0.0183
O6,-0.957,1.874,-0.405,0.010,0.065,0.193,0.0542,-0.0384,-0.0517,0.0060
C7,-0.094,0.492,-2.546,0.018,0.094,0.038,0.0949,-0.0034,0.0012,-0.0007
C8,2.648,0.079,-3.063,0.311,0.113,-0.099,-0.1794,0.0416,0.0886,0.0299
C9,4.493,0.599,-1.235,0.068,-0.266,0.048,0.0556,0.1515,-0.0013,0.0183
O10,6.044,-1.140,-0.321,0.035,-0.006,0.146,0.0611,-0.0332,-0.0229,0.0005
C11,4.916,-2.884,1.126,0.133,-0.138,-0.137,-0.0865,0.0049,0.0627,0.0104
H12,-0.975,-2.430,1.946,0.056,-0.210,0.145,-0.0337,0.0169,-0.0141,0.0037
H13,-3.680,-4.166,2.770,0.165,-0.178,-0.123,-0.0146,0.0313,-0.0190,0.0028
H14,-6.672,-0.804,1.100,-0.071,-0.115,-0.098,0.0506,0.0194,0.0027,0.0030
H15,-4.497,1.857,-2.164,0.082,-0.176,-0.087,0.0156,-0.0049,0.0373,0.0006
H16,-2.624,4.897,2.508,0.010,0.076,0.060,0.0219,-0.0082,-0.0205,0.0008
H17,-1.491,-0.224,-3.912,0.069,0.078,-0.060,0.0033,0.0106,0.0104,-0.0002
H18,2.856,-0.975,-4.546,0.006,0.146,0.070,0.0226,-0.0578,-0.0867,0.0072
H19,3.912,2.075,0.319,0.264,0.201,-0.028,-0.0047,-0.0344,-0.0208,0.0038
H20,5.861,2.108,-2.416,0.200,-0.042,-0.106,-0.0219,-0.0367,0.0282,0.0029
H21,3.853,-1.635,2.700,-0.282,0.054,-0.223,0.0294,-0.0324,-0.0086,0.0041
H22,6.069,-4.456,1.830,-0.086,-0.302,-0.021,0.0028,0.0155,-0.0032,0.0024
H23,3.099,-3.649,0.358,-0.062,0.044,-0.045,0.0186,-0.0050,-0.0116,0.0004

Sum of the work: 0.1450 hartree. Energy above the relaxed shape: 0.1503 hartree